A relaxed molecule: calculated positions (Å); atoms in no particular order

atom  x (Å)   y (Å)   z (Å)
H1    1.347   -1.902  -1.167
C2    0.844   -1.062  -0.706
H3    -0.976  1.901   0.965
H4    -3.304  0.079   1.054
H5    -3.035  -0.309  -1.253
C6    -2.608  0.532   -0.699
C7    -0.461  1.075   0.493
C8    0.875   0.832   0.769
H9    -2.692  1.417   -1.330
H10   3.543   0.420   0.583
C11   -1.161  0.250   -0.389
H12   3.442   -1.127  -0.279
C13   1.542   -0.237  0.169
H14   1.411   1.472   1.459
O15   -3.375  0.826   0.457
Cl16  3.165   -1.376  2.038
C17   2.978   -0.500  0.477
H18   -1.035  -1.471  -1.660
C19   -0.499  -0.820  -0.981

SMILES: OCc1ccc(CCl)cc1